**Calculated conformers (gas phase, atoms numbered as in the SMILES, hydrogens last, machine-learned potential, ±0.004 eV)**

**C#C[C@@H](C=C)OC(=O)C[C@H]1CO1**

conformer,shape,ΔE (eV)
1,C2-C3-C4-C5 0°; C2-C3-O6-C7 154°; C3-O6-C7-O8 0°; O6-C7-C9-C10 176°; C7-C9-C10-C11 93°,0.000
2,C2-C3-C4-C5 -1°; C2-C3-O6-C7 155°; C3-O6-C7-O8 0°; O6-C7-C9-C10 160°; C7-C9-C10-C11 -153°,0.003
3,C2-C3-C4-C5 -5°; C2-C3-O6-C7 85°; C3-O6-C7-O8 0°; O6-C7-C9-C10 -35°; C7-C9-C10-C11 -141°,0.011
4,C2-C3-C4-C5 -2°; C2-C3-O6-C7 153°; C3-O6-C7-O8 0°; O6-C7-C9-C10 -49°; C7-C9-C10-C11 -144°,0.014
5,C2-C3-C4-C5 124°; C2-C3-O6-C7 82°; C3-O6-C7-O8 2°; O6-C7-C9-C10 -180°; C7-C9-C10-C11 94°,0.024

**CCCO[SiH2][SiH3]**

conformer,shape,ΔE (eV)
1,C1-C2-C3-O4 -62°; C2-C3-O4-Si5 180°; C3-O4-Si5-Si6 -180°,0.000
2,C1-C2-C3-O4 -180°; C2-C3-O4-Si5 -180°; C3-O4-Si5-Si6 -180°,0.009
3,C1-C2-C3-O4 64°; C2-C3-O4-Si5 -163°; C3-O4-Si5-Si6 66°,0.017
4,C1-C2-C3-O4 -62°; C2-C3-O4-Si5 -172°; C3-O4-Si5-Si6 67°,0.021
5,C1-C2-C3-O4 -62°; C2-C3-O4-Si5 -102°; C3-O4-Si5-Si6 178°,0.024

**C=COCC(=C)P(C)C**

conformer,shape,ΔE (eV)
1,C1-C2-O3-C4 -1°; C2-O3-C4-C5 -177°; O3-C4-C5-C6 -122°; C4-C5-P7-C8 -79°,0.000
2,C1-C2-O3-C4 -1°; C2-O3-C4-C5 180°; O3-C4-C5-C6 -8°; C4-C5-P7-C8 36°,0.012
3,C1-C2-O3-C4 -5°; C2-O3-C4-C5 81°; O3-C4-C5-C6 9°; C4-C5-P7-C8 -37°,0.023
4,C1-C2-O3-C4 -3°; C2-O3-C4-C5 78°; O3-C4-C5-C6 -133°; C4-C5-P7-C8 -74°,0.025

**COc1c[nH]c2cc(C3CC3)ccc12**

conformer,shape,ΔE (eV)
1,C1-O2-C3-C4 0°; C7-C8-C9-C10 145°,0.000
2,C1-O2-C3-C4 0°; C7-C8-C9-C10 -36°,0.012
3,C1-O2-C3-C4 0°; C7-C8-C9-C10 -115°,0.031
4,C1-O2-C3-C4 109°; C7-C8-C9-C10 48°,0.116
5,C1-O2-C3-C4 178°; C7-C8-C9-C10 145°,0.145